**Bond dissociation enthalpies, calculated (gas phase, 298.15 K, some bonds left out, ±2 kJ/mol)**

COCNC(=O)c1cccc([N+](=O)[O-])c1:

bond: radicals formed | bond dissociation enthalpy (kJ/mol)
- C-O: [CH3] + [O]CNC(=O)c1cccc([N+](=O)[O-])c1 | 354
- C-O: C[O] + [CH2]NC(=O)c1cccc([N+](=O)[O-])c1 | 343
- C-N: [CH2]OC + [NH]C(=O)c1cccc([N+](=O)[O-])c1 | 399
- C-N: COC[NH] + O=[C]c1cccc([N+](=O)[O-])c1 | 410
- C-C: COCN[C]=O + O=[N+]([O-])c1c[c]ccc1 | 422
- C-H: [CH2]OCNC(=O)c1cccc([N+](=O)[O-])c1 + [H] | 406
- C-H: CO[CH]NC(=O)c1cccc([N+](=O)[O-])c1 + [H] | 393
- N-H: COC[N]C(=O)c1cccc([N+](=O)[O-])c1 + [H] | 452
- C-H: COCNC(=O)c1[c]ccc([N+](=O)[O-])c1 + [H] | 469
- C-H: COCNC(=O)c1c[c]cc([N+](=O)[O-])c1 + [H] | 476
- C-H: COCNC(=O)c1cc[c]c([N+](=O)[O-])c1 + [H] | 485
- C-H: COCNC(=O)c1[c]c([N+](=O)[O-])ccc1 + [H] | 474
- C-N: COCNC(=O)c1c[c]ccc1 + O=[N+][O-] | 305

NC(=O)C1CC([N+](=O)[O-])OC1=O:

- C-N: [NH2] + O=[C]C1CC([N+](=O)[O-])OC1=O | 440
- C-C: N[C]=O + O=C1[CH]CC([N+](=O)[O-])O1 | 353
- N-H: [NH]C(=O)C1CC([N+](=O)[O-])OC1=O + [H] | 483
- C-H: NC(=O)[C]1CC([N+](=O)[O-])OC1=O + [H] | 381
- C-H: NC(=O)C1[CH]C([N+](=O)[O-])OC1=O + [H] | 423
- C-H: NC(=O)C1C[C]([N+](=O)[O-])OC1=O + [H] | 410
- C-N: NC(=O)C1C[CH]OC1=O + O=[N+][O-] | 246

COC(=O)c1ccc(N(C)C)s1:

- C-O: [CH3] + CN(C)c1ccc(C([O])=O)s1 | 358
- C-O: C[O] + CN(C)c1ccc([C]=O)s1 | 409
- C-C: CO[C]=O + CN(C)c1cc[c]s1 | 479
- C-N: COC(=O)c1cc[c]s1 + C[N]C | 418
- C-N: C[N]c1ccc(C(=O)OC)s1 + [CH3] | 264
- C-H: [CH2]OC(=O)c1ccc(N(C)C)s1 + [H] | 414
- C-H: COC(=O)c1[c]cc(N(C)C)s1 + [H] | 485
- C-H: COC(=O)c1c[c]c(N(C)C)s1 + [H] | 484
- C-H: [CH2]N(C)c1ccc(C(=O)OC)s1 + [H] | 378

CN1CC2CCCC2C1:

- C-N: [CH3] + C1CC2C[N]CC2C1 | 334
- C-H: [CH2]N1CC2CCCC2C1 + [H] | 388
- C-H: CN1[CH]C2CCCC2C1 + [H] | 383
- C-H: CN1C[C]2CCCC2C1 + [H] | 416
- C-H: CN1CC2[CH]CCC2C1 + [H] | 413
- C-H: CN1CC2C[CH]CC2C1 + [H] | 415

O=C(OCc1ccccc1)C(O)S:

- C-O: O=[C]C(O)S + [O]Cc1ccccc1 | 423
- C-C: [CH2]OC(=O)C(O)S + [c]1ccccc1 | 428
- C-C: O=[C]OCc1ccccc1 + O[CH]S | 355
- C-O: O=C([CH]S)OCc1ccccc1 + [OH] | 335
- C-S: O=C([CH]O)OCc1ccccc1 + [SH] | 246
- C-H: O=C(O[CH]c1ccccc1)C(O)S + [H] | 363
- C-H: O=C(OCc1[c]cccc1)C(O)S + [H] | 470
- C-H: O=C(OCc1c[c]ccc1)C(O)S + [H] | 473
- C-H: O=C(OCc1cc[c]cc1)C(O)S + [H] | 469
- C-H: O=C(OCc1ccccc1)[C](O)S + [H] | 343
- O-H: [O]C(S)C(=O)OCc1ccccc1 + [H] | 444
- S-H: O=C(OCc1ccccc1)C(O)[S] + [H] | 368

CC(=O)Nc1cscc1[N+](=O)[O-]:

- C-C: [CH3] + O=[C]Nc1cscc1[N+](=O)[O-] | 377
- C-N: C[C]=O + [NH]c1cscc1[N+](=O)[O-] | 363
- C-N: CC([NH])=O + O=[N+]([O-])c1[c]csc1 | 490
- C-H: [CH2]C(=O)Nc1cscc1[N+](=O)[O-] + [H] | 409
- N-H: CC(=O)[N]c1cscc1[N+](=O)[O-] + [H] | 432
- C-H: CC(=O)Nc1[c]scc1[N+](=O)[O-] + [H] | 495
- C-H: CC(=O)Nc1cs[c]c1[N+](=O)[O-] + [H] | 504
- C-N: CC(=O)Nc1[c]csc1 + O=[N+][O-] | 323

C#CCC(=O)O:

- C-C: [C]#C + [CH2]C(=O)O | 495
- C-C: C#C[CH2] + O=[C]O | 330
- C-O: C#CC[C]=O + [OH] | 456
- C-H: [C]#CCC(=O)O + [H] | 560
- C-H: C#C[CH]C(=O)O + [H] | 358
- O-H: C#CCC([O])=O + [H] | 459

O=C(C=CCBr)CCO:

- C-C: O=[C]CCO + [CH]=CCBr | 408
- C-C: [CH]=CC(=O)CCO + [CH2]Br | 422
- C-Br: [CH2]C=CC(=O)CCO + [Br] | 220
- C-C: O=[C]C=CCBr + [CH2]CO | 362
- C-C: [CH2]C(=O)C=CCBr + [CH2]O | 348
- C-O: [CH2]CC(=O)C=CCBr + [OH] | 403
- C-H: O=C([C]=CCBr)CCO + [H] | 461
- C-H: O=C(C=[C]CBr)CCO + [H] | 460
- C-H: O=C(C=C[CH]Br)CCO + [H] | 350
- C-H: O=C([CH]CO)C=CCBr + [H] | 391
- C-H: O=C(C=CCBr)C[CH]O + [H] | 399
- O-H: [O]CCC(=O)C=CCBr + [H] | 450